Enthalpies of homolysis (computed, isolated molecules, 298.15 K, some bonds left out, ±1.9 kJ/mol):

**CP(C)n1cncn1**

| bond | radicals formed | enthalpy of homolysis (kJ/mol) |
| --- | --- | --- |
| C-P | [CH3] + C[P]n1cncn1 | 313.7 |
| N-P | C[P]C + C1=NC=N[N]1 | 373.7 |
| C-H | [CH2]P(C)n1cncn1 + [H] | 419.0 |
| C-H | CP(C)n1cn[c]n1 + [H] | 492.4 |
| C-H | CP(C)n1[c]ncn1 + [H] | 496.1 |

**CP(C)n1cnnc1**

| bond | radicals formed | enthalpy of homolysis (kJ/mol) |
| --- | --- | --- |
| C-P | [CH3] + C[P]n1cnnc1 | 309.9 |
| N-P | C[P]C + C1=NN=C[N]1 | 340.8 |
| C-H | [CH2]P(C)n1cnnc1 + [H] | 411.8 |
| C-H | CP(C)n1[c]nnc1 + [H] | 491.6 |

**CP(C)n1ncc(C(O)(SCF)c2ncnc(C#CC#N)n2)n1**

| bond | radicals formed | enthalpy of homolysis (kJ/mol) |
| --- | --- | --- |
| C-S | CP(C)n1ncc([C](O)c2ncnc(C#CC#N)n2)n1 + FC[S] | 199.6 |
| C-P | [CH3] + C[P]n1ncc(C(O)(SCF)c2ncnc(C#CC#N)n2)n1 | 308.6 |
| C-O | CP(C)n1ncc([C](SCF)c2ncnc(C#CC#N)n2)n1 + [OH] | 323.5 |
| C-S | CP(C)n1ncc(C(O)([S])c2ncnc(C#CC#N)n2)n1 + [CH2]F | 328.1 |
| C-C | CP(C)n1ncc([C](O)SCF)n1 + N#CC#Cc1n[c]ncn1 | 352.9 |
| C-C | CP(C)n1n[c]cn1 + N#CC#Cc1ncnc([C](O)SCF)n1 | 358.7 |
| N-P | C[P]C + N#CC#Cc1ncnc(C(O)(SCF)C2=N[N]N=C2)n1 | 377.8 |
| C-H | CP(C)n1ncc(C(O)(S[CH]F)c2ncnc(C#CC#N)n2)n1 + [H] | 404.9 |
| C-H | [CH2]P(C)n1ncc(C(O)(SCF)c2ncnc(C#CC#N)n2)n1 + [H] | 419.1 |
| C-F | [CH2]SC(O)(c1cnn(P(C)C)n1)c1ncnc(C#CC#N)n1 + [F] | 445.0 |
| O-H | CP(C)n1ncc(C([O])(SCF)c2ncnc(C#CC#N)n2)n1 + [H] | 451.3 |
| C-H | CP(C)n1ncc(C(O)(SCF)c2n[c]nc(C#CC#N)n2)n1 + [H] | 457.5 |
| C-H | CP(C)n1n[c]c(C(O)(SCF)c2ncnc(C#CC#N)n2)n1 + [H] | 500.8 |
| C-C | CP(C)n1ncc(C(O)(SCF)c2n[c]ncn2)n1 + [C]#CC#N | 563.4 |
| C-C | [C]#Cc1ncnc(C(O)(SCF)c2cnn(P(C)C)n2)n1 + [C]#N | 635.4 |

**CP(C)n1nccn1**

| bond | radicals formed | enthalpy of homolysis (kJ/mol) |
| --- | --- | --- |
| C-P | [CH3] + C[P]n1nccn1 | 306.7 |
| C-H | [CH2]P(C)n1nccn1 + [H] | 418.5 |
| C-H | CP(C)n1n[c]cn1 + [H] | 496.0 |

**CP(C)n1ncnc1N**

| bond | radicals formed | enthalpy of homolysis (kJ/mol) |
| --- | --- | --- |
| N-P | C[P]C + NC1=NC=N[N]1 | 309.2 |
| C-P | [CH3] + C[P]n1ncnc1N | 312.5 |
| N-H | CP(C)n1ncnc1[NH] + [H] | 390.8 |
| C-H | [CH2]P(C)n1ncnc1N + [H] | 418.7 |
| C-N | CP(C)n1[c]ncn1 + [NH2] | 478.3 |
| C-H | CP(C)n1n[c]nc1N + [H] | 489.9 |

**CP(C)n1ncnn1**

| bond | radicals formed | enthalpy of homolysis (kJ/mol) |
| --- | --- | --- |
| C-P | [CH3] + C[P]n1ncnn1 | 310.2 |
| N-P | C[P]C + C1=N[N]N=N1 | 387.6 |
| C-H | [CH2]P(C)n1ncnn1 + [H] | 419.5 |
| C-H | CP(C)n1n[c]nn1 + [H] | 504.1 |